Geometry (computed, isolated molecules, Å, at the energy minimum):

27
C13H11F2N
H 1.4845 -0.8634 -2.6219
H -1.6894 -2.1858 -3.4057
C -2.5672 -1.5464 -0.2023
C -0.6048 -0.9342 -2.0609
H -3.4556 -2.7408 -1.7539
C 1.6734 2.6106 2.3097
C 0.8984 0.8791 0.8128
H -1.4935 -0.2665 1.1426
F 0.5037 0.7011 -3.3492
N 0.5351 0.4804 -0.4809
C 1.2395 2.2108 1.0517
C 1.7561 1.6929 3.3500
C 0.4981 -0.6357 -3.0242
H 1.4898 -0.3633 3.9080
C 1.4160 0.3646 3.1122
C 0.9997 -0.0470 1.8535
H 0.7174 1.1661 -1.1952
C -1.6578 -1.7705 -2.4096
C -1.5274 -0.6972 0.1530
F 0.3430 -1.3113 -4.1857
C -0.5324 -0.3805 -0.7732
H -3.3315 -1.7764 0.5268
H 1.9359 3.6458 2.4759
H 0.7655 -1.0861 1.6700
C -2.6429 -2.0838 -1.4819
H 1.1612 2.9323 0.2484
H 2.0850 2.0053 4.3301
SMILES: FC(F)c1ccccc1Nc1ccccc1

29
C10H13F2N3O
N -1.2699 -0.8727 1.6588
F 2.4345 -1.9666 -3.2349
C -3.4208 0.1385 1.5071
H 3.3637 0.2043 -3.2995
C 2.7976 0.6164 -2.4775
H -3.4930 1.0533 0.9212
C 2.9190 1.9577 -2.1191
H -2.2774 -0.7233 -0.1861
C 1.6829 -1.6136 -2.1666
F 2.0324 -2.4576 -1.1432
H 3.5934 2.6200 -2.6390
C -0.3585 0.1498 1.1608
N 1.2916 1.6565 -0.3751
H -2.9376 -1.9151 0.9415
O -2.8006 0.4587 2.7505
C 2.1346 2.4217 -1.0796
H -0.8550 1.0775 0.8672
H 0.3518 0.3930 1.9544
H -1.0338 -0.1158 3.6126
H -2.2376 -1.4229 3.4055
C -2.5004 -0.9217 0.8585
H 0.5665 -1.3695 0.1239
H 0.6380 -1.8203 -2.4002
N 0.3035 -0.4045 -0.0020
H 2.1791 3.4603 -0.7788
C 1.1917 0.3712 -0.7109
C -1.7944 -0.5296 2.9565
C 1.9231 -0.1916 -1.7811
H -4.4246 -0.2542 1.6750
SMILES: FC(F)c1cccnc1NCN1CCOC1

31
C11H7ClF5N5O2
C 1.2281 -0.7750 -2.9549
F -0.9967 -3.1017 0.4128
C -2.0341 -0.5595 1.0981
C 1.8459 -0.1487 -1.7330
C -2.9907 -1.3644 1.6778
C 0.7866 2.4038 0.6601
N -4.5344 0.3453 1.6274
C -0.3042 -2.1618 1.0446
O -0.7545 -0.9134 0.7582
H 4.4144 -0.1742 0.4191
N 2.7424 1.0184 0.5446
C 1.5942 1.3383 -0.0505
F 2.1517 -1.4826 -3.6441
N 1.1113 0.8076 -1.1727
H -2.0164 2.6532 -0.0118
C -1.4735 1.7322 0.1893
C 3.4749 0.0770 -0.0543
H -1.0575 1.3309 -0.7333
C -2.4107 0.7463 0.8116
H -2.8223 -2.3941 1.9511
O -0.4372 1.9775 1.1444
F 0.9504 -2.2172 0.6502
Cl 0.6373 3.8324 -0.4252
H 3.6568 -1.3194 -1.6976
F 0.2615 -1.6434 -2.5609
F -0.3571 -2.4228 2.3463
N -4.2183 -0.8931 1.9302
H 1.3543 2.7353 1.5214
C 3.0657 -0.5557 -1.2182
N -3.6463 1.1630 1.0812
H 0.7783 -0.0342 -3.6120
SMILES: FC(F)c1ccnc([C@@H](Cl)OCc2nnncc2OC(F)(F)F)n1

42
C16H18ClF4NOS
C 0.2282 1.7835 -0.4887
H -3.0734 -2.6444 5.1227
C 2.8427 -0.8110 -2.7252
H 3.9429 0.7190 -3.7979
F 2.3888 1.3026 -5.6440
C 1.3803 1.2610 -2.6354
H 2.8547 0.6986 -1.1897
C 0.4875 0.3948 0.1192
H 1.0679 2.4437 -0.2602
H -0.3513 -1.9985 2.9656
H 3.6870 -1.2521 -2.1986
H 2.1617 -1.6256 -2.9818
H -0.6574 2.2369 -0.0467
H -1.7750 1.5572 1.8365
H 1.1421 0.4891 0.9879
F 1.5169 -0.6578 -5.4422
H 0.3597 -1.0008 -1.5312
H -5.3631 -1.7221 4.8450
Cl 2.4391 2.7451 -2.7368
N -4.8084 -0.2380 3.5365
H -0.6798 0.9300 -2.2482
F 0.0025 -0.8019 4.5145
S -1.0252 -0.4309 0.6874
C -3.2468 -1.7967 4.4783
C 1.1318 -0.5448 -0.9041
F -0.7699 -2.8337 4.7201
C -0.7969 -1.7390 3.9245
C -2.4657 -0.1138 2.9608
C -2.1972 -1.2071 3.7907
H -0.4959 0.7165 2.7238
O 1.0596 0.8259 -3.9282
H -4.0322 1.1599 2.2451
H 1.6380 -1.3635 -0.3917
C 2.0732 0.3538 -4.7384
H 3.8240 -0.8138 -4.6701
C -1.4110 0.5800 2.1499
C -3.7882 0.3159 2.8802
C -4.5275 -1.2787 4.3199
C 0.0673 1.6851 -1.9964
C 3.2987 -0.1322 -4.0054
C 2.1220 0.1817 -1.8099
H -0.2519 2.6259 -2.4376
SMILES: FC(F)c1ccncc1CS[C@@H]1CC[C@]2(Cl)OC(F)(F)CC[C@@H]2C1

25
C10H9F2N3O
H -0.2715 -3.0938 0.9456
N 1.9261 1.1324 1.7172
H -2.0567 3.2920 -2.5238
C 1.6411 0.5390 0.5560
H 0.1422 -0.8621 3.7584
C 0.5601 -0.4874 2.8365
C -0.6731 -2.2661 1.5247
H -1.9007 -0.3376 -0.7735
N -1.5918 0.4234 -1.3553
C 0.6241 -0.5394 -1.9110
C 1.4003 0.6211 2.8291
C -1.6491 2.3360 -2.2453
H 0.4189 -1.2895 -2.6716
F -1.0159 -2.7219 2.7500
C -0.3792 1.8006 -2.5415
C 0.8300 -0.5881 0.4669
F -1.8324 -1.8654 0.9137
C 0.2619 -1.1000 1.6318
H 1.6563 1.1208 3.7529
H 2.0734 0.9876 -0.3272
N -2.3780 1.5012 -1.5135
C -0.3821 0.5591 -1.9453
H 0.4185 2.2504 -3.1052
O 0.5510 -1.2650 -0.6843
H 1.6262 -0.1471 -2.0854
SMILES: FC(F)c1ccncc1OCc1ccn[nH]1

12
C5H4F2O
C -0.0888 -1.0588 -0.6207
C 0.5252 -1.8771 0.2647
O 0.9518 -1.1795 1.3516
F -0.4611 2.5163 0.2910
H 0.8610 0.8113 1.9222
C -0.0429 0.2484 -0.0344
H 0.7273 -2.9313 0.2753
F -1.8949 1.3724 -0.9079
C -0.5731 1.5070 -0.6105
H -0.0702 1.8208 -1.5244
C 0.5978 0.1123 1.1515
H -0.5320 -1.3418 -1.5584
SMILES: FC(F)c1ccoc1